Enthalpies of isomers of C7H9BN2O4 (computed, isolated molecules, 298.15 K, ±0.03 eV)

isomer: ΔH relative to the lowest isomer listed (eV)
CC(=O)c1ccc(NO)nc1B(O)O: 3.290
CC(=O)[C@](O)(B(O)O)c1cnccn1: 2.330
NNc1c(B(O)O)cccc1C(=O)O: 2.058
CC(=O)Nc1cnc(O)c(B(O)O)c1: 1.005
Nc1ccc(N(B(O)O)C(=O)O)cc1: 0.000